# Enthalpies of homolysis of CN(C)c1ccnc(CN)c1, computed (isolated molecules, 298.15 K, ±2 kJ/mol)

{"bond": "C-N", "radicals_formed": "[CH3] (methyl radical) + C[N]c1ccnc(CN)c1", "enthalpy_of_homolysis_kj_per_mol": 313}
{"bond": "C-N", "radicals_formed": "[CH2]c1cc(N(C)C)ccn1 + [NH2] (amino radical)", "enthalpy_of_homolysis_kj_per_mol": 318}
{"bond": "C-H", "radicals_formed": "CN(C)c1ccnc([CH]N)c1 + [H] (hydrogen atom)", "enthalpy_of_homolysis_kj_per_mol": 327}
{"bond": "C-H", "radicals_formed": "[CH2]N(C)c1ccnc(CN)c1 + [H] (hydrogen atom)", "enthalpy_of_homolysis_kj_per_mol": 380}
{"bond": "C-C", "radicals_formed": "CN(C)c1c[c]ncc1 + [CH2]N", "enthalpy_of_homolysis_kj_per_mol": 387}
{"bond": "C-N", "radicals_formed": "C[N]C + NCc1c[c]ccn1", "enthalpy_of_homolysis_kj_per_mol": 406}
{"bond": "N-H", "radicals_formed": "CN(C)c1ccnc(C[NH])c1 + [H] (hydrogen atom)", "enthalpy_of_homolysis_kj_per_mol": 417}
{"bond": "C-H", "radicals_formed": "CN(C)c1c[c]nc(CN)c1 + [H] (hydrogen atom)", "enthalpy_of_homolysis_kj_per_mol": 447}
{"bond": "C-H", "radicals_formed": "CN(C)c1[c]c(CN)ncc1 + [H] (hydrogen atom)", "enthalpy_of_homolysis_kj_per_mol": 467}
{"bond": "C-H", "radicals_formed": "CN(C)c1[c]cnc(CN)c1 + [H] (hydrogen atom)", "enthalpy_of_homolysis_kj_per_mol": 471}